Tautomeric equilibria, computed (isolated molecules, 298.15 K, machine-learned potential, ±2 kJ/mol)

tautomer A: tautomer B | ΔH (A to B) (kJ/mol) | ΔG (A to B) (kJ/mol) | B at equilibrium (%)
C=C(O)NN1CCN(c2ccccc2)CC1: CC(=O)NN1CCN(c2ccccc2)CC1 | -88.8 | -92.3 | >99
CC(O)=NN1CCN(c2ccccc2)CC1: CC(=O)NN1CCN(c2ccccc2)CC1 | -43.8 | -44.5 | >99
C=C(O)NN1CCNCC1: CC(=O)NN1CCNCC1 | -86.4 | -91.1 | >99
CC(O)=NN1CCNCC1: CC(=O)NN1CCNCC1 | -16.4 | -20.0 | >99
C=C(O)ON1CCN(Br)CC1: CC(=O)ON1CCN(Br)CC1 | -88.8 | -92.1 | >99
C=C(O)ON1CCN(C(=O)O)CC1: CC(=O)ON1CCN(C(=O)O)CC1 | -95.7 | -99.2 | >99
C=C(O)ON1CCN(C(C)C)CC1: CC(=O)ON1CCN(C(C)C)CC1 | -94.1 | -97.5 | >99
C=C(O)ON1CCN(C(F)(F)F)CC1: CC(=O)ON1CCN(C(F)(F)F)CC1 | -93.7 | -98.0 | >99